Calculated positions (Å), a relaxed molecule. Atoms in no particular order

| atom | x (Å) | y (Å) | z (Å) |
| --- | --- | --- | --- |
| H1 | 1.09 | 1.03 | -3.34 |
| H2 | 1.44 | 3.33 | 5.49 |
| H3 | 1.63 | 2.36 | -1.46 |
| C4 | 1.03 | 2.62 | 4.79 |
| C5 | -0.30 | -1.25 | -3.43 |
| H6 | -1.49 | -5.02 | -3.85 |
| H7 | -2.99 | -4.11 | -4.13 |
| H8 | 1.64 | 2.88 | 0.85 |
| H9 | -2.00 | -4.64 | -5.52 |
| Cl10 | -0.04 | 1.38 | 6.94 |
| C11 | 0.68 | 1.19 | 0.08 |
| H12 | -0.40 | -0.89 | -1.39 |
| C13 | 1.05 | 2.00 | 1.09 |
| H14 | 0.04 | -0.95 | -4.42 |
| H15 | -0.87 | -0.19 | 4.73 |
| C16 | -0.02 | 0.76 | 3.00 |
| C17 | 0.26 | 1.56 | 5.24 |
| C18 | -0.02 | -0.52 | -2.34 |
| H19 | 1.87 | 3.57 | 3.07 |
| O20 | -1.53 | -2.95 | -2.30 |
| C21 | -1.08 | -2.49 | -3.32 |
| C22 | 1.05 | 1.46 | -1.29 |
| H23 | -0.44 | 0.04 | 2.32 |
| O24 | -1.23 | -3.07 | -4.52 |
| C25 | 0.75 | 1.82 | 2.51 |
| C26 | -1.98 | -4.29 | -4.50 |
| C27 | 1.27 | 2.74 | 3.43 |
| H28 | 0.10 | 0.30 | 0.29 |
| C29 | -0.27 | 0.63 | 4.35 |
| C30 | 0.74 | 0.70 | -2.37 |

Bonds of each atom but hydrogen, with their lengths:
C4: H2 1.08, C17 1.39, C27 1.39
C5: H14 1.09, C18 1.34, C21 1.47
Cl10: C17 1.74
C11: C13 1.35, C22 1.44, H28 1.08
C13: H8 1.09, C11 1.35, C25 1.46
C16: H23 1.08, C25 1.40, C29 1.38
C17: C4 1.39, Cl10 1.74, C29 1.39
C18: C5 1.34, H12 1.09, C30 1.44
O20: C21 1.21
C21: C5 1.47, O20 1.21, O24 1.34
C22: H3 1.08, C11 1.44, C30 1.36
O24: C21 1.34, C26 1.43
C25: C13 1.46, C16 1.40, C27 1.40
C26: H6 1.09, H7 1.09, H9 1.08, O24 1.43
C27: C4 1.39, H19 1.09, C25 1.40
C29: H15 1.08, C16 1.38, C17 1.39
C30: H1 1.08, C18 1.44, C22 1.36

Double bonds: C5=C18, C11=C13, O20=C21, C22=C30
Aromatic bonds: C4:C17, C4:C27, C16:C25, C16:C29, C17:C29, C25:C27

SMILES: COC(=O)/C=C/C=C\C=C\c1ccc(Cl)cc1

Atoms in the order of the SMILES: C26, O24, C21, O20, C5, C18, C30, C22, C11, C13, C25, C27, C4, C17, Cl10, C29, C16